Bond strengths, calculated (isolated molecules, 298.15 K, from a machine-learned potential, ±1.9 kJ/mol)

COC[N+](=O)[O-]:

{"bond": "C-O", "radicals_formed": "methyl radical ([CH3]) + [O]C[N+](=O)[O-]", "bond_dissociation_enthalpy_kj_per_mol": 348.8}
{"bond": "C-O", "radicals_formed": "methoxy radical (C[O]) + [CH2][N+](=O)[O-]", "bond_dissociation_enthalpy_kj_per_mol": 353.3}
{"bond": "C-H", "radicals_formed": "[CH2]OC[N+](=O)[O-] + hydrogen atom ([H])", "bond_dissociation_enthalpy_kj_per_mol": 405.0}
{"bond": "C-H", "radicals_formed": "CO[CH][N+](=O)[O-] + hydrogen atom ([H])", "bond_dissociation_enthalpy_kj_per_mol": 383.1}
{"bond": "C-N", "radicals_formed": "[CH2]OC + O=[N+][O-]", "bond_dissociation_enthalpy_kj_per_mol": 236.3}

CP(C)COCC=O:

{"bond": "C-P", "radicals_formed": "methyl radical ([CH3]) + C[P]COCC=O", "bond_dissociation_enthalpy_kj_per_mol": 317.4}
{"bond": "C-P", "radicals_formed": "C[P]C + [CH2]OCC=O", "bond_dissociation_enthalpy_kj_per_mol": 287.2}
{"bond": "C-O", "radicals_formed": "[CH2]P(C)C + [O]CC=O", "bond_dissociation_enthalpy_kj_per_mol": 331.2}
{"bond": "C-O", "radicals_formed": "CP(C)C[O] + [CH2]C=O", "bond_dissociation_enthalpy_kj_per_mol": 288.4}
{"bond": "C-C", "radicals_formed": "[CH2]OCP(C)C + formyl radical ([CH]=O)", "bond_dissociation_enthalpy_kj_per_mol": 327.8}
{"bond": "C-H", "radicals_formed": "[CH2]P(C)COCC=O + hydrogen atom ([H])", "bond_dissociation_enthalpy_kj_per_mol": 412.6}
{"bond": "C-H", "radicals_formed": "CP(C)[CH]OCC=O + hydrogen atom ([H])", "bond_dissociation_enthalpy_kj_per_mol": 389.2}
{"bond": "C-H", "radicals_formed": "CP(C)CO[CH]C=O + hydrogen atom ([H])", "bond_dissociation_enthalpy_kj_per_mol": 346.9}
{"bond": "C-H", "radicals_formed": "CP(C)COC[C]=O + hydrogen atom ([H])", "bond_dissociation_enthalpy_kj_per_mol": 370.7}

CP(C)COCCC#N:

{"bond": "C-P", "radicals_formed": "methyl radical ([CH3]) + C[P]COCCC#N", "bond_dissociation_enthalpy_kj_per_mol": 317.4}
{"bond": "C-P", "radicals_formed": "C[P]C + [CH2]OCCC#N", "bond_dissociation_enthalpy_kj_per_mol": 289.0}
{"bond": "C-O", "radicals_formed": "[CH2]P(C)C + N#CCC[O]", "bond_dissociation_enthalpy_kj_per_mol": 333.9}
{"bond": "C-O", "radicals_formed": "CP(C)C[O] + [CH2]CC#N", "bond_dissociation_enthalpy_kj_per_mol": 330.6}
{"bond": "C-C", "radicals_formed": "[CH2]OCP(C)C + [CH2]C#N", "bond_dissociation_enthalpy_kj_per_mol": 335.3}
{"bond": "C-C", "radicals_formed": "[CH2]COCP(C)C + [C]#N", "bond_dissociation_enthalpy_kj_per_mol": 506.7}
{"bond": "C-H", "radicals_formed": "[CH2]P(C)COCCC#N + hydrogen atom ([H])", "bond_dissociation_enthalpy_kj_per_mol": 414.0}
{"bond": "C-H", "radicals_formed": "CP(C)[CH]OCCC#N + hydrogen atom ([H])", "bond_dissociation_enthalpy_kj_per_mol": 388.0}
{"bond": "C-H", "radicals_formed": "CP(C)CO[CH]CC#N + hydrogen atom ([H])", "bond_dissociation_enthalpy_kj_per_mol": 400.0}
{"bond": "C-H", "radicals_formed": "CP(C)COC[CH]C#N + hydrogen atom ([H])", "bond_dissociation_enthalpy_kj_per_mol": 394.3}

CP(C)COCCCl:

{"bond": "C-P", "radicals_formed": "methyl radical ([CH3]) + C[P]COCCCl", "bond_dissociation_enthalpy_kj_per_mol": 315.5}
{"bond": "C-P", "radicals_formed": "C[P]C + [CH2]OCCCl", "bond_dissociation_enthalpy_kj_per_mol": 287.6}
{"bond": "C-O", "radicals_formed": "[CH2]P(C)C + [O]CCCl", "bond_dissociation_enthalpy_kj_per_mol": 330.7}
{"bond": "C-O", "radicals_formed": "CP(C)C[O] + [CH2]CCl", "bond_dissociation_enthalpy_kj_per_mol": 323.0}
{"bond": "C-C", "radicals_formed": "[CH2]OCP(C)C + [CH2]Cl", "bond_dissociation_enthalpy_kj_per_mol": 356.3}
{"bond": "C-Cl", "radicals_formed": "[CH2]COCP(C)C + chlorine atom ([Cl])", "bond_dissociation_enthalpy_kj_per_mol": 354.0}
{"bond": "C-H", "radicals_formed": "[CH2]P(C)COCCCl + hydrogen atom ([H])", "bond_dissociation_enthalpy_kj_per_mol": 411.7}
{"bond": "C-H", "radicals_formed": "CP(C)[CH]OCCCl + hydrogen atom ([H])", "bond_dissociation_enthalpy_kj_per_mol": 385.9}
{"bond": "C-H", "radicals_formed": "CP(C)CO[CH]CCl + hydrogen atom ([H])", "bond_dissociation_enthalpy_kj_per_mol": 386.8}
{"bond": "C-H", "radicals_formed": "CP(C)COC[CH]Cl + hydrogen atom ([H])", "bond_dissociation_enthalpy_kj_per_mol": 411.1}

CS(=O)(=O)COCBr:

{"bond": "C-S", "radicals_formed": "methyl radical ([CH3]) + O=[S](=O)COCBr", "bond_dissociation_enthalpy_kj_per_mol": 301.7}
{"bond": "C-S", "radicals_formed": "C[S](=O)=O + [CH2]OCBr", "bond_dissociation_enthalpy_kj_per_mol": 283.2}
{"bond": "C-O", "radicals_formed": "[CH2]S(C)(=O)=O + [O]CBr", "bond_dissociation_enthalpy_kj_per_mol": 360.0}
{"bond": "C-O", "radicals_formed": "CS(=O)(=O)C[O] + [CH2]Br", "bond_dissociation_enthalpy_kj_per_mol": 370.1}
{"bond": "C-Br", "radicals_formed": "[CH2]OCS(C)(=O)=O + bromine atom ([Br])", "bond_dissociation_enthalpy_kj_per_mol": 291.8}
{"bond": "C-H", "radicals_formed": "[CH2]S(=O)(=O)COCBr + hydrogen atom ([H])", "bond_dissociation_enthalpy_kj_per_mol": 438.8}
{"bond": "C-H", "radicals_formed": "CS(=O)(=O)[CH]OCBr + hydrogen atom ([H])", "bond_dissociation_enthalpy_kj_per_mol": 413.5}
{"bond": "C-H", "radicals_formed": "CS(=O)(=O)CO[CH]Br + hydrogen atom ([H])", "bond_dissociation_enthalpy_kj_per_mol": 416.0}

CS(=O)(=O)COCC=O:

{"bond": "C-S", "radicals_formed": "methyl radical ([CH3]) + O=CCOC[S](=O)=O", "bond_dissociation_enthalpy_kj_per_mol": 298.9}
{"bond": "C-S", "radicals_formed": "C[S](=O)=O + [CH2]OCC=O", "bond_dissociation_enthalpy_kj_per_mol": 282.3}
{"bond": "C-O", "radicals_formed": "[CH2]S(C)(=O)=O + [O]CC=O", "bond_dissociation_enthalpy_kj_per_mol": 364.6}
{"bond": "C-O", "radicals_formed": "CS(=O)(=O)C[O] + [CH2]C=O", "bond_dissociation_enthalpy_kj_per_mol": 332.1}
{"bond": "C-C", "radicals_formed": "[CH2]OCS(C)(=O)=O + formyl radical ([CH]=O)", "bond_dissociation_enthalpy_kj_per_mol": 335.6}
{"bond": "C-H", "radicals_formed": "[CH2]S(=O)(=O)COCC=O + hydrogen atom ([H])", "bond_dissociation_enthalpy_kj_per_mol": 438.5}
{"bond": "C-H", "radicals_formed": "CS(=O)(=O)[CH]OCC=O + hydrogen atom ([H])", "bond_dissociation_enthalpy_kj_per_mol": 402.6}
{"bond": "C-H", "radicals_formed": "CS(=O)(=O)CO[CH]C=O + hydrogen atom ([H])", "bond_dissociation_enthalpy_kj_per_mol": 361.7}
{"bond": "C-H", "radicals_formed": "CS(=O)(=O)COC[C]=O + hydrogen atom ([H])", "bond_dissociation_enthalpy_kj_per_mol": 373.5}